**Reaction thermochemistry (computed, isolated molecules, 298.15 K, ±3 kJ/mol)**

| reaction | type | ΔH (kJ/mol) |
| --- | --- | --- |
| N#Cc1cscc1Cl + O ⇌ NC(=O)c1cscc1Cl | addition of water to the C≡N bond | -81 |
| N#Cc1cscc1Cl + ClCl ⇌ N#Cc1csc(Cl)c1Cl + Cl | chlorination of the aromatic ring | -99 |
| N#Cc1cscc1Cl + ClCl ⇌ N#Cc1c(Cl)csc1Cl + Cl | chlorination of the aromatic ring | -99 |
| N#Cc1cscc1Cl + O[N+](=O)[O-] ⇌ N#Cc1csc([N+](=O)[O-])c1Cl + O | nitration of the aromatic ring with nitric acid | -84 |
| N#Cc1cscc1Cl + O[N+](=O)[O-] ⇌ N#Cc1c(Cl)csc1[N+](=O)[O-] + O | nitration of the aromatic ring with nitric acid | -84 |
| N#Cc1cscc1Cl + C ⇌ C#N + Cc1cscc1Cl | exchange of groups with methane | 23 |